## Reaction energies, computed (gas phase, 298.15 K, ±0.7 kcal/mol)

{"reaction": "CN(CCc1ccccc1)C(=O)CN + ClCl → CN(CC(Cl)c1ccccc1)C(=O)CN + Cl", "type": "chlorination of a saturated carbon", "heat_of_reaction_kcal_per_mol": -29.1, "gibbs_energy_of_reaction_kcal_per_mol": -28.4}
{"reaction": "CN(CCc1ccccc1)C(=O)CN + ClCl → CN(CCc1ccccc1Cl)C(=O)CN + Cl", "type": "chlorination of the aromatic ring", "heat_of_reaction_kcal_per_mol": -28.7, "gibbs_energy_of_reaction_kcal_per_mol": -28.0}
{"reaction": "CN(CCc1ccccc1)C(=O)CN + O[N+](=O)[O-] → CN(CCc1cccc([N+](=O)[O-])c1)C(=O)CN + O", "type": "nitration of the aromatic ring with nitric acid", "heat_of_reaction_kcal_per_mol": -30.0, "gibbs_energy_of_reaction_kcal_per_mol": -28.4}
{"reaction": "CN(CCc1ccccc1)C(=O)CN + C → CCc1ccccc1 + CN(C)C(=O)CN", "type": "exchange of groups with methane", "heat_of_reaction_kcal_per_mol": 6.8, "gibbs_energy_of_reaction_kcal_per_mol": 2.5}
{"reaction": "CN(CCc1ccccc1)C(=O)CN + C → CCN + CN(C=O)CCc1ccccc1", "type": "exchange of groups with methane", "heat_of_reaction_kcal_per_mol": 7.3, "gibbs_energy_of_reaction_kcal_per_mol": 5.2}
{"reaction": "CN(CCc1ccccc1)C(=O)CN + O[N+](=O)[O-] → CN(CCc1ccccc1[N+](=O)[O-])C(=O)CN + O", "type": "nitration of the aromatic ring with nitric acid", "heat_of_reaction_kcal_per_mol": -28.2, "gibbs_energy_of_reaction_kcal_per_mol": -26.7}
{"reaction": "CN(CCc1ccccc1)C(=O)CN + ClCl → CN(CCc1cccc(Cl)c1)C(=O)CN + Cl", "type": "chlorination of the aromatic ring", "heat_of_reaction_kcal_per_mol": -29.1, "gibbs_energy_of_reaction_kcal_per_mol": -28.7}
{"reaction": "CN(CCc1ccccc1)C(=O)CN + ClCl → CN(CCc1ccccc1)C(=O)C(N)Cl + Cl", "type": "chlorination of a saturated carbon", "heat_of_reaction_kcal_per_mol": -33.6, "gibbs_energy_of_reaction_kcal_per_mol": -32.3}
{"reaction": "CN(CCc1ccccc1)C(=O)CO + C → CC(=O)N(C)CCc1ccccc1 + CO", "type": "exchange of groups with methane", "heat_of_reaction_kcal_per_mol": 7.5, "gibbs_energy_of_reaction_kcal_per_mol": 5.2}
{"reaction": "CN(CCc1ccccc1)C(=O)CO → CN(CCc1ccccc1)C(=O)C=O + [H][H]", "type": "loss of hydrogen from the alcohol", "heat_of_reaction_kcal_per_mol": 24.0, "gibbs_energy_of_reaction_kcal_per_mol": 14.7}
{"reaction": "CN(CCc1ccccc1)C(=O)CO + O[N+](=O)[O-] → CN(CCc1ccc([N+](=O)[O-])cc1)C(=O)CO + O", "type": "nitration of the aromatic ring with nitric acid", "heat_of_reaction_kcal_per_mol": -29.5, "gibbs_energy_of_reaction_kcal_per_mol": -27.6}
{"reaction": "CN(CCc1ccccc1)C(=O)CO + O → CNCCc1ccccc1 + O=C(O)CO", "type": "hydrolysis of the C(=O)-N bond", "heat_of_reaction_kcal_per_mol": 8.9, "gibbs_energy_of_reaction_kcal_per_mol": 6.7}
{"reaction": "CN(CCc1ccccc1)C(=O)CO + ClCl → CN(CCc1cccc(Cl)c1)C(=O)CO + Cl", "type": "chlorination of the aromatic ring", "heat_of_reaction_kcal_per_mol": -29.5, "gibbs_energy_of_reaction_kcal_per_mol": -28.8}
{"reaction": "CN(CCc1ccccc1)C(=O)CO + ClCl → CN(CCc1ccccc1)C(=O)C(O)Cl + Cl", "type": "chlorination of a saturated carbon", "heat_of_reaction_kcal_per_mol": -32.5, "gibbs_energy_of_reaction_kcal_per_mol": -31.6}
{"reaction": "CN(CCc1ccccc1)C(=O)CO + O[N+](=O)[O-] → CN(CCc1cccc([N+](=O)[O-])c1)C(=O)CO + O", "type": "nitration of the aromatic ring with nitric acid", "heat_of_reaction_kcal_per_mol": -30.5, "gibbs_energy_of_reaction_kcal_per_mol": -28.8}
{"reaction": "CN(CCc1ccccc1)C(=O)CO + C → CCO + CN(C=O)CCc1ccccc1", "type": "exchange of groups with methane", "heat_of_reaction_kcal_per_mol": 8.6, "gibbs_energy_of_reaction_kcal_per_mol": 6.1}
{"reaction": "CN(CCc1ccccc1)C(=O)CS + C → CCN(C)C(=O)CS + Cc1ccccc1", "type": "exchange of groups with methane", "heat_of_reaction_kcal_per_mol": 4.8, "gibbs_energy_of_reaction_kcal_per_mol": 0.7}
{"reaction": "CN(CCc1ccccc1)C(=O)CS + O[N+](=O)[O-] → CN(CCc1ccccc1[N+](=O)[O-])C(=O)CS + O", "type": "nitration of the aromatic ring with nitric acid", "heat_of_reaction_kcal_per_mol": -29.5, "gibbs_energy_of_reaction_kcal_per_mol": -27.3}
{"reaction": "CN(CCc1ccccc1)C(=O)CS + O[N+](=O)[O-] → CN(CCc1cccc([N+](=O)[O-])c1)C(=O)CS + O", "type": "nitration of the aromatic ring with nitric acid", "heat_of_reaction_kcal_per_mol": -30.2, "gibbs_energy_of_reaction_kcal_per_mol": -28.3}
{"reaction": "CN(CCc1ccccc1)C(=O)CS + C → CCS + CN(C=O)CCc1ccccc1", "type": "exchange of groups with methane", "heat_of_reaction_kcal_per_mol": 5.7, "gibbs_energy_of_reaction_kcal_per_mol": 3.3}
{"reaction": "CN(CCc1ccccc1)C(=O)CS + ClCl → CN(CCc1ccc(Cl)cc1)C(=O)CS + Cl", "type": "chlorination of the aromatic ring", "heat_of_reaction_kcal_per_mol": -29.4, "gibbs_energy_of_reaction_kcal_per_mol": -28.2}
{"reaction": "CN(CCc1ccccc1)C(=O)CS + ClCl → CN(C(=O)CS)C(Cl)Cc1ccccc1 + Cl", "type": "chlorination of a saturated carbon", "heat_of_reaction_kcal_per_mol": -30.5, "gibbs_energy_of_reaction_kcal_per_mol": -30.0}
{"reaction": "CN(CCc1ccccc1)C(=O)CS + ClCl → CN(CC(Cl)c1ccccc1)C(=O)CS + Cl", "type": "chlorination of a saturated carbon", "heat_of_reaction_kcal_per_mol": -29.1, "gibbs_energy_of_reaction_kcal_per_mol": -28.6}
{"reaction": "CN(CCc1ccccc1)C(=O)CS + O → CNCCc1ccccc1 + O=C(O)CS", "type": "hydrolysis of the C(=O)-N bond", "heat_of_reaction_kcal_per_mol": 8.4, "gibbs_energy_of_reaction_kcal_per_mol": 5.8}
{"reaction": "CN(CCc1ccccc1)C(=O)C[N+](=O)[O-] + ClCl → CN(CCc1ccccc1Cl)C(=O)C[N+](=O)[O-] + Cl", "type": "chlorination of the aromatic ring", "heat_of_reaction_kcal_per_mol": -29.9, "gibbs_energy_of_reaction_kcal_per_mol": -29.0}
{"reaction": "CN(CCc1ccccc1)C(=O)C[N+](=O)[O-] + 3 [H][H] → CN(CCc1ccccc1)C(=O)CN + 2 O", "type": "reduction of the nitro group with hydrogen", "heat_of_reaction_kcal_per_mol": -107.5, "gibbs_energy_of_reaction_kcal_per_mol": -104.8}
{"reaction": "CN(CCc1ccccc1)C(=O)C[N+](=O)[O-] + ClCl → CN(C(=O)C[N+](=O)[O-])C(Cl)Cc1ccccc1 + Cl", "type": "chlorination of a saturated carbon", "heat_of_reaction_kcal_per_mol": -29.3, "gibbs_energy_of_reaction_kcal_per_mol": -28.8}
{"reaction": "CN(CCc1ccccc1)C(=O)C[N+](=O)[O-] + ClCl → CN(CC(Cl)c1ccccc1)C(=O)C[N+](=O)[O-] + Cl", "type": "chlorination of a saturated carbon", "heat_of_reaction_kcal_per_mol": -28.8, "gibbs_energy_of_reaction_kcal_per_mol": -28.1}
{"reaction": "CN(CCc1ccccc1)C(=O)C[N+](=O)[O-] + ClCl → CN(CCc1cccc(Cl)c1)C(=O)C[N+](=O)[O-] + Cl", "type": "chlorination of the aromatic ring", "heat_of_reaction_kcal_per_mol": -28.9, "gibbs_energy_of_reaction_kcal_per_mol": -28.1}
{"reaction": "CN(CCc1ccccc1)C(=O)C[N+](=O)[O-] + O → CNCCc1ccccc1 + O=C(O)C[N+](=O)[O-]", "type": "hydrolysis of the C(=O)-N bond", "heat_of_reaction_kcal_per_mol": 9.7, "gibbs_energy_of_reaction_kcal_per_mol": 6.8}
{"reaction": "CN(CCc1ccccc1)C(=O)C[N+](=O)[O-] + O[N+](=O)[O-] → CN(CCc1ccc([N+](=O)[O-])cc1)C(=O)C[N+](=O)[O-] + O", "type": "nitration of the aromatic ring with nitric acid", "heat_of_reaction_kcal_per_mol": -30.6, "gibbs_energy_of_reaction_kcal_per_mol": -28.9}
{"reaction": "CN(CCc1ccccc1)C(=O)C[N+](=O)[O-] + C → CCc1ccccc1 + CN(C)C(=O)C[N+](=O)[O-]", "type": "exchange of groups with methane", "heat_of_reaction_kcal_per_mol": 6.7, "gibbs_energy_of_reaction_kcal_per_mol": 2.8}
{"reaction": "CN(CCl)C(=O)CBr + C → CCBr + CN(C=O)CCl", "type": "exchange of groups with methane", "heat_of_reaction_kcal_per_mol": 3.6, "gibbs_energy_of_reaction_kcal_per_mol": 1.5}
{"reaction": "CN(CCl)C(=O)CBr + Cl → CN(CCl)C(=O)CCl + Br", "type": "exchange of bromine for chlorine", "heat_of_reaction_kcal_per_mol": 2.8, "gibbs_energy_of_reaction_kcal_per_mol": 2.7}
{"reaction": "CN(CCl)C(=O)CBr + ClCl → CN(C(=O)CBr)C(Cl)Cl + Cl", "type": "chlorination of a saturated carbon", "heat_of_reaction_kcal_per_mol": -24.9, "gibbs_energy_of_reaction_kcal_per_mol": -23.8}
{"reaction": "CN(CCl)C(=O)CBr + N → CN(CCl)C(=O)CN + Br", "type": "exchange of bromine for amino", "heat_of_reaction_kcal_per_mol": 2.0, "gibbs_energy_of_reaction_kcal_per_mol": 2.3}
{"reaction": "CN(CCl)C(=O)CBr + ClCl → CN(CCl)C(=O)C(Cl)Br + Cl", "type": "chlorination of a saturated carbon", "heat_of_reaction_kcal_per_mol": -22.3, "gibbs_energy_of_reaction_kcal_per_mol": -21.2}
{"reaction": "CN(CCl)C(=O)CBr + O → CN(CO)C(=O)CBr + Cl", "type": "exchange of chlorine for hydroxyl", "heat_of_reaction_kcal_per_mol": 2.5, "gibbs_energy_of_reaction_kcal_per_mol": 3.2}
{"reaction": "CN(CCl)C(=O)CBr + C → CBr + CC(=O)N(C)CCl", "type": "exchange of groups with methane", "heat_of_reaction_kcal_per_mol": 0.4, "gibbs_energy_of_reaction_kcal_per_mol": -1.0}
{"reaction": "CN(CCl)C(=O)CBr + O → CNCCl + O=C(O)CBr", "type": "hydrolysis of the C(=O)-N bond", "heat_of_reaction_kcal_per_mol": 4.5, "gibbs_energy_of_reaction_kcal_per_mol": 3.0}
{"reaction": "CN(CCl)C(=O)CC(=O)O + C → CC(=O)N(C)CCl + CC(=O)O", "type": "exchange of groups with methane", "heat_of_reaction_kcal_per_mol": 0.2, "gibbs_energy_of_reaction_kcal_per_mol": -3.0}
{"reaction": "CN(CCl)C(=O)CC(=O)O → CC(=O)N(C)CCl + O=C=O", "type": "loss of carbon dioxide", "heat_of_reaction_kcal_per_mol": -8.9, "gibbs_energy_of_reaction_kcal_per_mol": -20.1}
{"reaction": "CN(CCl)C(=O)CC(=O)O + O → CNCCl + O=C(O)CC(=O)O", "type": "hydrolysis of the C(=O)-N bond", "heat_of_reaction_kcal_per_mol": 3.8, "gibbs_energy_of_reaction_kcal_per_mol": 2.3}
{"reaction": "CN(CCl)C(=O)CC(=O)O + CN → CNC(=O)CC(=O)N(C)CCl + O", "type": "condensation of the acid with methylamine", "heat_of_reaction_kcal_per_mol": -9.3, "gibbs_energy_of_reaction_kcal_per_mol": -9.1}
{"reaction": "CN(CCl)C(=O)CC(=O)O + C → CCC(=O)N(C)CCl + O=CO", "type": "exchange of groups with methane", "heat_of_reaction_kcal_per_mol": 7.5, "gibbs_energy_of_reaction_kcal_per_mol": 5.1}
{"reaction": "CN(CCl)C(=O)CC(=O)O + O → CN(CO)C(=O)CC(=O)O + Cl", "type": "exchange of chlorine for hydroxyl", "heat_of_reaction_kcal_per_mol": 1.3, "gibbs_energy_of_reaction_kcal_per_mol": 2.2}
{"reaction": "CN(CCl)C(=O)CC(=O)O + CO → COC(=O)CC(=O)N(C)CCl + O", "type": "esterification with methanol", "heat_of_reaction_kcal_per_mol": -4.7, "gibbs_energy_of_reaction_kcal_per_mol": -3.8}
{"reaction": "CN(CCl)C(=O)CC(=O)O + ClCl → CN(CCl)C(=O)C(Cl)C(=O)O + Cl", "type": "chlorination of a saturated carbon", "heat_of_reaction_kcal_per_mol": -21.8, "gibbs_energy_of_reaction_kcal_per_mol": -21.1}
{"reaction": "CN(CCl)C(=O)CC(F)(F)F + ClCl → O=C(CC(F)(F)F)N(CCl)CCl + Cl", "type": "chlorination of a saturated carbon", "heat_of_reaction_kcal_per_mol": -28.1, "gibbs_energy_of_reaction_kcal_per_mol": -27.0}
{"reaction": "CN(CCl)C(=O)CC(F)(F)F + ClCl → CN(C(=O)CC(F)(F)F)C(Cl)Cl + Cl", "type": "chlorination of a saturated carbon", "heat_of_reaction_kcal_per_mol": -24.8, "gibbs_energy_of_reaction_kcal_per_mol": -23.6}
{"reaction": "CN(CCl)C(=O)CC(F)(F)F + O → CNCCl + O=C(O)CC(F)(F)F", "type": "hydrolysis of the C(=O)-N bond", "heat_of_reaction_kcal_per_mol": 2.5, "gibbs_energy_of_reaction_kcal_per_mol": 1.1}
{"reaction": "CN(CCl)C(=O)CC(F)(F)F + O → CN(CO)C(=O)CC(F)(F)F + Cl", "type": "exchange of chlorine for hydroxyl", "heat_of_reaction_kcal_per_mol": 2.3, "gibbs_energy_of_reaction_kcal_per_mol": 3.4}
{"reaction": "CN(CCl)C(=O)CC(F)(F)F + C → CC(=O)N(C)CCl + CC(F)(F)F", "type": "exchange of groups with methane", "heat_of_reaction_kcal_per_mol": -3.3, "gibbs_energy_of_reaction_kcal_per_mol": -5.1}
{"reaction": "CN(CCl)C(=O)CC(F)(F)F + C → CCC(F)(F)F + CN(C=O)CCl", "type": "exchange of groups with methane", "heat_of_reaction_kcal_per_mol": 1.8, "gibbs_energy_of_reaction_kcal_per_mol": -0.6}
{"reaction": "CN(CCl)C(=O)CC1CC1 + [H][H] → CC(C)CC(=O)N(C)CCl", "type": "opening of the three-membered ring with hydrogen", "heat_of_reaction_kcal_per_mol": -38.4, "gibbs_energy_of_reaction_kcal_per_mol": -30.2}
{"reaction": "CN(CCl)C(=O)CC1CC1 + C → CC(=O)N(C)CCl + CC1CC1", "type": "exchange of groups with methane", "heat_of_reaction_kcal_per_mol": 2.2, "gibbs_energy_of_reaction_kcal_per_mol": 0.0}
{"reaction": "CN(CCl)C(=O)CC1CC1 + C → CCC1CC1 + CN(C=O)CCl", "type": "exchange of groups with methane", "heat_of_reaction_kcal_per_mol": 6.9, "gibbs_energy_of_reaction_kcal_per_mol": 4.7}
{"reaction": "CN(CCl)C(=O)CC1CC1 + [H][H] → CCCCC(=O)N(C)CCl", "type": "opening of the three-membered ring with hydrogen", "heat_of_reaction_kcal_per_mol": -36.8, "gibbs_energy_of_reaction_kcal_per_mol": -28.9}
{"reaction": "CN(CCl)C(=O)CC1CC1 + ClCl → CN(CCl)C(=O)CC1(Cl)CC1 + Cl", "type": "chlorination of a saturated carbon", "heat_of_reaction_kcal_per_mol": -29.5, "gibbs_energy_of_reaction_kcal_per_mol": -28.6}
{"reaction": "CN(CCl)C(=O)CC1CC1 + O → CN(CO)C(=O)CC1CC1 + Cl", "type": "exchange of chlorine for hydroxyl", "heat_of_reaction_kcal_per_mol": 2.8, "gibbs_energy_of_reaction_kcal_per_mol": 3.8}
{"reaction": "CN(CCl)C(=O)CC1CC1 + O → CNCCl + O=C(O)CC1CC1", "type": "hydrolysis of the C(=O)-N bond", "heat_of_reaction_kcal_per_mol": 2.1, "gibbs_energy_of_reaction_kcal_per_mol": 0.5}
{"reaction": "CN(CCl)C(=O)CC1CC1 + ClCl → CN(C(=O)CC1CC1)C(Cl)Cl + Cl", "type": "chlorination of a saturated carbon", "heat_of_reaction_kcal_per_mol": -25.6, "gibbs_energy_of_reaction_kcal_per_mol": -24.8}
{"reaction": "CN(CCl)C(=O)CCO + O → CNCCl + O=C(O)CCO", "type": "hydrolysis of the C(=O)-N bond", "heat_of_reaction_kcal_per_mol": 2.9, "gibbs_energy_of_reaction_kcal_per_mol": 1.5}
{"reaction": "CN(CCl)C(=O)CCO → C=CC(=O)N(C)CCl + O", "type": "loss of water", "heat_of_reaction_kcal_per_mol": 12.6, "gibbs_energy_of_reaction_kcal_per_mol": 0.8}
{"reaction": "CN(CCl)C(=O)CCO + ClCl → O=C(CCO)N(CCl)CCl + Cl", "type": "chlorination of a saturated carbon", "heat_of_reaction_kcal_per_mol": -28.5, "gibbs_energy_of_reaction_kcal_per_mol": -27.6}
{"reaction": "CN(CCl)C(=O)CCO + C → CCCO + CN(C=O)CCl", "type": "exchange of groups with methane", "heat_of_reaction_kcal_per_mol": 10.3, "gibbs_energy_of_reaction_kcal_per_mol": 7.5}
{"reaction": "CN(CCl)C(=O)CCO → CN(CCl)C(=O)CC=O + [H][H]", "type": "loss of hydrogen from the alcohol", "heat_of_reaction_kcal_per_mol": 21.6, "gibbs_energy_of_reaction_kcal_per_mol": 12.2}
{"reaction": "CN(CCl)C(=O)CCO + O → CN(CO)C(=O)CCO + Cl", "type": "exchange of chlorine for hydroxyl", "heat_of_reaction_kcal_per_mol": 2.5, "gibbs_energy_of_reaction_kcal_per_mol": 3.3}
{"reaction": "CN(CCl)C(=O)CCO + C → CC(=O)N(C)CCl + CCO", "type": "exchange of groups with methane", "heat_of_reaction_kcal_per_mol": 5.2, "gibbs_energy_of_reaction_kcal_per_mol": 2.4}
{"reaction": "CN(CCl)C(=O)CCO + ClCl → CN(CCl)C(=O)CC(O)Cl + Cl", "type": "chlorination of a saturated carbon", "heat_of_reaction_kcal_per_mol": -32.6, "gibbs_energy_of_reaction_kcal_per_mol": -31.6}
{"reaction": "CN(CCl)C(=O)CCl + C → CCCl + CN(C=O)CCl", "type": "exchange of groups with methane", "heat_of_reaction_kcal_per_mol": 2.9, "gibbs_energy_of_reaction_kcal_per_mol": 0.8}
{"reaction": "CN(CCl)C(=O)CCl + ClCl → CN(C(=O)CCl)C(Cl)Cl + Cl", "type": "chlorination of a saturated carbon", "heat_of_reaction_kcal_per_mol": -24.8, "gibbs_energy_of_reaction_kcal_per_mol": -23.6}
{"reaction": "CN(CCl)C(=O)CCl + O → CN(CCl)C(=O)CO + Cl", "type": "exchange of chlorine for hydroxyl", "heat_of_reaction_kcal_per_mol": 1.3, "gibbs_energy_of_reaction_kcal_per_mol": 2.1}
{"reaction": "CN(CCl)C(=O)CCl + O → CNCCl + O=C(O)CCl", "type": "hydrolysis of the C(=O)-N bond", "heat_of_reaction_kcal_per_mol": 3.7, "gibbs_energy_of_reaction_kcal_per_mol": 2.3}
{"reaction": "CN(CCl)C(=O)CCl + ClCl → CN(CCl)C(=O)C(Cl)Cl + Cl", "type": "chlorination of a saturated carbon", "heat_of_reaction_kcal_per_mol": -23.2, "gibbs_energy_of_reaction_kcal_per_mol": -22.1}
{"reaction": "CN(CCl)C(=O)CCl + O → CN(CO)C(=O)CCl + Cl", "type": "exchange of chlorine for hydroxyl", "heat_of_reaction_kcal_per_mol": 2.4, "gibbs_energy_of_reaction_kcal_per_mol": 3.1}
{"reaction": "CN(CCl)C(=O)CCl + C → CC(=O)N(C)CCl + CCl", "type": "exchange of groups with methane", "heat_of_reaction_kcal_per_mol": 0.1, "gibbs_energy_of_reaction_kcal_per_mol": -1.3}
{"reaction": "CN(CCl)C(=O)CO + O → CNCCl + O=C(O)CO", "type": "hydrolysis of the C(=O)-N bond", "heat_of_reaction_kcal_per_mol": 3.3, "gibbs_energy_of_reaction_kcal_per_mol": 1.9}
{"reaction": "CN(CCl)C(=O)CO + C → CC(=O)N(C)CCl + CO", "type": "exchange of groups with methane", "heat_of_reaction_kcal_per_mol": 6.2, "gibbs_energy_of_reaction_kcal_per_mol": 3.8}
{"reaction": "CN(CCl)C(=O)CO + C → CCO + CN(C=O)CCl", "type": "exchange of groups with methane", "heat_of_reaction_kcal_per_mol": 8.1, "gibbs_energy_of_reaction_kcal_per_mol": 5.6}
{"reaction": "CN(CCl)C(=O)CO → CN(CCl)C(=O)C=O + [H][H]", "type": "loss of hydrogen from the alcohol", "heat_of_reaction_kcal_per_mol": 24.8, "gibbs_energy_of_reaction_kcal_per_mol": 15.4}
{"reaction": "CN(CCl)C(=O)CO + ClCl → O=C(CO)N(CCl)CCl + Cl", "type": "chlorination of a saturated carbon", "heat_of_reaction_kcal_per_mol": -28.2, "gibbs_energy_of_reaction_kcal_per_mol": -27.4}
{"reaction": "CN(CCl)C(=O)CO + O → CN(CO)C(=O)CO + Cl", "type": "exchange of chlorine for hydroxyl", "heat_of_reaction_kcal_per_mol": 2.0, "gibbs_energy_of_reaction_kcal_per_mol": 2.7}
{"reaction": "CN(CCl)C(=O)CO + ClCl → CN(C(=O)CO)C(Cl)Cl + Cl", "type": "chlorination of a saturated carbon", "heat_of_reaction_kcal_per_mol": -25.5, "gibbs_energy_of_reaction_kcal_per_mol": -24.7}
{"reaction": "CN(CCl)C(=O)Cc1ccccc1 + C → CC(=O)N(C)CCl + Cc1ccccc1", "type": "exchange of groups with methane", "heat_of_reaction_kcal_per_mol": 2.5, "gibbs_energy_of_reaction_kcal_per_mol": -0.7}
{"reaction": "CN(CCl)C(=O)Cc1ccccc1 + O → CN(CO)C(=O)Cc1ccccc1 + Cl", "type": "exchange of chlorine for hydroxyl", "heat_of_reaction_kcal_per_mol": 2.4, "gibbs_energy_of_reaction_kcal_per_mol": 3.1}
{"reaction": "CN(CCl)C(=O)Cc1ccccc1 + C → CCc1ccccc1 + CN(C=O)CCl", "type": "exchange of groups with methane", "heat_of_reaction_kcal_per_mol": 7.5, "gibbs_energy_of_reaction_kcal_per_mol": 4.6}
{"reaction": "CN(CCl)C(=O)Cc1ccccc1 + O → CNCCl + O=C(O)Cc1ccccc1", "type": "hydrolysis of the C(=O)-N bond", "heat_of_reaction_kcal_per_mol": 3.6, "gibbs_energy_of_reaction_kcal_per_mol": 1.9}
{"reaction": "CN(CCl)C(=O)Cc1ccccc1 + O[N+](=O)[O-] → CN(CCl)C(=O)Cc1ccccc1[N+](=O)[O-] + O", "type": "nitration of the aromatic ring with nitric acid", "heat_of_reaction_kcal_per_mol": -28.7, "gibbs_energy_of_reaction_kcal_per_mol": -26.6}
{"reaction": "CN(CCl)C(=O)Cc1ccccc1 + ClCl → CN(C(=O)Cc1ccccc1)C(Cl)Cl + Cl", "type": "chlorination of a saturated carbon", "heat_of_reaction_kcal_per_mol": -25.5, "gibbs_energy_of_reaction_kcal_per_mol": -24.2}
{"reaction": "CN(CCl)C(=O)Cc1ccccc1 + ClCl → CN(CCl)C(=O)Cc1ccc(Cl)cc1 + Cl", "type": "chlorination of the aromatic ring", "heat_of_reaction_kcal_per_mol": -29.2, "gibbs_energy_of_reaction_kcal_per_mol": -28.5}
{"reaction": "CN(CCl)C(=O)Cc1ccccc1 + ClCl → CN(CCl)C(=O)Cc1cccc(Cl)c1 + Cl", "type": "chlorination of the aromatic ring", "heat_of_reaction_kcal_per_mol": -29.3, "gibbs_energy_of_reaction_kcal_per_mol": -28.5}